Enthalpies of homolysis (calculated, gas phase, 298.15 K, ±2 kJ/mol)

CSC1CN(C2CC2)CCO1

bond: radicals formed | enthalpy of homolysis (kJ/mol)
C-S: methyl radical, [CH3] + [S]C1CN(C2CC2)CCO1 | 309
C-S: C[S] + [CH]1CN(C2CC2)CCO1 | 301
C-N: CSC1C[N]CCO1 + [CH]1CC1 | 385
C-H: [CH2]SC1CN(C2CC2)CCO1 + hydrogen atom, [H] | 399
C-H: CS[C]1CN(C2CC2)CCO1 + hydrogen atom, [H] | 389
C-H: CSC1[CH]N(C2CC2)CCO1 + hydrogen atom, [H] | 382
C-H: CSC1CN([C]2CC2)CCO1 + hydrogen atom, [H] | 418
C-H: CSC1CN(C2[CH]C2)CCO1 + hydrogen atom, [H] | 461
C-H: CSC1CN(C2CC2)[CH]CO1 + hydrogen atom, [H] | 391
C-H: CSC1CN(C2CC2)C[CH]O1 + hydrogen atom, [H] | 409

CSC1CN(C=O)CCO1

C-S: methyl radical, [CH3] + O=CN1CCOC([S])C1 | 315
C-S: C[S] + O=CN1C[CH]OCC1 | 302
C-N: CSC1C[N]CCO1 + formyl radical, [CH]=O | 393
C-H: [CH2]SC1CN(C=O)CCO1 + hydrogen atom, [H] | 401
C-H: CS[C]1CN(C=O)CCO1 + hydrogen atom, [H] | 390
C-H: CSC1[CH]N(C=O)CCO1 + hydrogen atom, [H] | 398
C-H: CSC1CN([C]=O)CCO1 + hydrogen atom, [H] | 396
C-H: CSC1CN(C=O)[CH]CO1 + hydrogen atom, [H] | 399
C-H: CSC1CN(C=O)C[CH]O1 + hydrogen atom, [H] | 411

CSC1CN(CN)CCO1

C-S: methyl radical, [CH3] + NCN1CCOC([S])C1 | 310
C-S: C[S] + NCN1C[CH]OCC1 | 301
C-N: CSC1C[N]CCO1 + [CH2]N | 322
C-N: [CH2]N1CCOC(SC)C1 + amino radical, [NH2] | 342
C-H: [CH2]SC1CN(CN)CCO1 + hydrogen atom, [H] | 394
C-H: CS[C]1CN(CN)CCO1 + hydrogen atom, [H] | 392
C-H: CSC1[CH]N(CN)CCO1 + hydrogen atom, [H] | 381
C-H: CSC1CN([CH]N)CCO1 + hydrogen atom, [H] | 386
N-H: CSC1CN(C[NH])CCO1 + hydrogen atom, [H] | 424
C-H: CSC1CN(CN)[CH]CO1 + hydrogen atom, [H] | 389
C-H: CSC1CN(CN)C[CH]O1 + hydrogen atom, [H] | 410

CSC1CN(Cc2ccccc2)CCO1

C-S: methyl radical, [CH3] + [S]C1CN(Cc2ccccc2)CCO1 | 307
C-S: C[S] + [CH]1CN(Cc2ccccc2)CCO1 | 299
C-N: CSC1C[N]CCO1 + benzyl radical, [CH2]c1ccccc1 | 290
C-C: [CH2]N1CCOC(SC)C1 + phenyl radical, [c]1ccccc1 | 402
C-H: [CH2]SC1CN(Cc2ccccc2)CCO1 + hydrogen atom, [H] | 397
C-H: CS[C]1CN(Cc2ccccc2)CCO1 + hydrogen atom, [H] | 387
C-H: CSC1[CH]N(Cc2ccccc2)CCO1 + hydrogen atom, [H] | 378
C-H: CSC1CN([CH]c2ccccc2)CCO1 + hydrogen atom, [H] | 351
C-H: CSC1CN(Cc2[c]cccc2)CCO1 + hydrogen atom, [H] | 468
C-H: CSC1CN(Cc2c[c]ccc2)CCO1 + hydrogen atom, [H] | 471
C-H: CSC1CN(Cc2cc[c]cc2)CCO1 + hydrogen atom, [H] | 472
C-H: CSC1CN(Cc2ccccc2)[CH]CO1 + hydrogen atom, [H] | 387
C-H: CSC1CN(Cc2ccccc2)C[CH]O1 + hydrogen atom, [H] | 408